## Isomers, calculated (gas phase, 298.15 K)

### C6H7NO2 (±0.4 kcal/mol)

isomer,ΔH relative to the lowest isomer listed (kcal/mol)
C#C[C@H](CC(C)=O)N=O,99.0
NC(=O)C1=C[C@H]1[C@H]1CO1,76.8
NCc1ccc(C=O)o1,26.0
C/C(=C/CC#N)C(=O)O,7.8
N#C/C=C\CCC(=O)O,7.1
COC(=O)n1cccc1,5.2
OCc1ccnc(O)c1,4.3
Cc1ccc(C(N)=O)o1,0.0

### C7H11ClO3 (±0.2 kcal/mol)

isomer,ΔH relative to the lowest isomer listed (kcal/mol)
C[C@H]1C[C@](Cl)(C(=O)O)C[C@H]1O,1.9
C[C@H]1C[C@@](Cl)(C(=O)O)C[C@@H]1O,1.1
C[C@H]1C[C@](Cl)(C(=O)O)C[C@@H]1O,0.1
C[C@H]1C[C@@](Cl)(C(=O)O)C[C@H]1O,0.0

### C7H9ClO2 (±0.2 kcal/mol)

isomer,ΔH relative to the lowest isomer listed (kcal/mol)
O=C1O[C@H](C2CC2)C[C@@H]1Cl,0.8
O=C1O[C@H](C2CC2)C[C@H]1Cl,0.0

### C7H10ClF3 (±0.5 kcal/mol)

isomer,ΔH relative to the lowest isomer listed (kcal/mol)
FC(F)(F)CC[C@H](Cl)C1CC1,26.6
FC(F)(F)[C@H]1CC[C@@H](CCl)C1,6.6
FC(F)(F)[C@@H]1CC[C@@H](Cl)CC1,0.0

### C9H10O2 (±0.2 kcal/mol)

isomer,ΔH relative to the lowest isomer listed (kcal/mol)
O/C=C(/O)Cc1ccccc1,4.5
O/C=C(\O)Cc1ccccc1,0.0

### C7H12FN (±0.4 kcal/mol)

isomer,ΔH relative to the lowest isomer listed (kcal/mol)
NC/C=C(/CF)C1CC1,21.8
NC/C=C/[C@H]1C[C@@H]1CF,19.5
CN(C)[C@H]1CCC=C1F,7.5
CN(C)C1=CCC[C@H]1F,0.0